Computed bond lengths and angles of CC(=O)O[C@@H]1CCC=C[C@H]1CCO (gas phase, atoms numbered as in the SMILES, hydrogens last)

bond     length (Å)
C1-C2    1.499
C2=O3    1.203
C2-O4    1.351
O4-C5    1.450
C5-C6    1.515
C6-C7    1.523
C7-C8    1.500
C8=C9    1.334
C9-C10   1.507
C10-C11  1.535
C11-C12  1.522
C12-O13  1.417
C10-C5   1.521

angle       value (degrees)
C1-C2-O3    125.8
C1-C2-O4    110.6
O3-C2-O4    123.6
C2-O4-C5    116.5
O4-C5-C6    109.2
O4-C5-C10   106.7
C6-C5-C10   112.5
C5-C6-C7    110.1
C6-C7-C8    110.7
C7-C8-C9    122.9
C8-C9-C10   124.8
C9-C10-C11  108.6
C9-C10-C5   110.4
C11-C10-C5  113.4